**Electron affinities of radicals, calculated (isolated molecules, 298.15 K, from a machine-learned potential, ±2 kJ/mol)**

{"radical": "[O]Cc1ccc2cc(C3CC3)oc2c1", "anion": "[O-]Cc1ccc2cc(C3CC3)oc2c1", "electron_affinity_kj_per_mol": 207}
{"radical": "[O]Cc1ccc2cc(Cc3ccccc3)oc2c1", "anion": "[O-]Cc1ccc2cc(Cc3ccccc3)oc2c1", "electron_affinity_kj_per_mol": 210}
{"radical": "[O]Cc1ccc2cc(CO)oc2c1", "anion": "[O-]Cc1ccc2cc(CO)oc2c1", "electron_affinity_kj_per_mol": 222}
{"radical": "[O]Cc1ccc2cc(Cl)oc2c1", "anion": "[O-]Cc1ccc2cc(Cl)oc2c1", "electron_affinity_kj_per_mol": 225}
{"radical": "[O]Cc1cc2ccc(CO)cc2o1", "anion": "[O-]Cc1cc2ccc(CO)cc2o1", "electron_affinity_kj_per_mol": 238}